**Calculated effects of one substituent (gas phase, 298.15 K, ±0.6 kcal/mol)**

Bond dissociation enthalpy

substituent	molecule	product	bond dissociation enthalpy (kcal/mol)
4-methoxyphenyl	COc1ccc(NC(Cl)C(=O)O)cc1	COc1ccc(NC(Cl)[C]=O)cc1 + [OH]	110.8
difluoromethyl	O=C(O)C(Cl)NC(F)F	O=[C]C(Cl)NC(F)F + [OH]	110.9
dimethylamino	CN(C)NC(Cl)C(=O)O	CN(C)NC(Cl)[C]=O + [OH]	110.1
isopropenyl	C=C(C)NC(Cl)C(=O)O	C=C(C)NC(Cl)[C]=O + [OH]	110.7
H	NC(Cl)C(=O)O	NC(Cl)[C]=O + [OH]	110.0
methoxy	CONC(Cl)C(=O)O	CONC(Cl)[C]=O + [OH]	109.2

substituent	molecule	product	bond dissociation enthalpy (kcal/mol)
H	C=Cc1ccsc1	C=Cc1[c]scc1 + [H]	118.1
methoxy	C=Cc1cscc1OC	C=Cc1[c]scc1OC + [H]	117.8
aminomethyl	C=Cc1cscc1CN	C=Cc1[c]scc1CN + [H]	117.5
benzyl	C=Cc1cscc1Cc1ccccc1	C=Cc1[c]scc1Cc1ccccc1 + [H]	117.5
ethynyl	C#Cc1cscc1C=C	C#Cc1cs[c]c1C=C + [H]	117.7
acetyl	C=Cc1cscc1C(C)=O	C=Cc1[c]scc1C(C)=O + [H]	117.9
methylthio	C=Cc1cscc1SC	C=Cc1[c]scc1SC + [H]	117.1
fluoro	C=Cc1cscc1F	C=Cc1[c]scc1F + [H]	118.1
formyl	C=Cc1cscc1C=O	C=Cc1[c]scc1C=O + [H]	117.6
chloro	C=Cc1cscc1Cl	C=Cc1[c]scc1Cl + [H]	117.6
vinyl	C=Cc1cscc1C=C	C=Cc1[c]scc1C=C + [H]	117.7
methylsulfonyl	C=Cc1cscc1S(C)(=O)=O	C=Cc1[c]scc1S(C)(=O)=O + [H]	118.1
methyl	C=Cc1cscc1C	C=Cc1[c]scc1C + [H]	117.1
cyano	C=Cc1cscc1C#N	C=Cc1[c]scc1C#N + [H]	118.4
hydroxy	C=Cc1cscc1O	C=Cc1[c]scc1O + [H]	117.9
phenyl	C=Cc1cscc1-c1ccccc1	C=Cc1[c]scc1-c1ccccc1 + [H]	117.6
methoxycarbonyl	C=Cc1cscc1C(=O)OC	C=Cc1[c]scc1C(=O)OC + [H]	118.0
trifluoromethyl	C=Cc1cscc1C(F)(F)F	C=Cc1[c]scc1C(F)(F)F + [H]	118.0
cyclopropyl	C=Cc1cscc1C1CC1	C=Cc1[c]scc1C1CC1 + [H]	117.1
isopropyl	C=Cc1cscc1C(C)C	C=Cc1[c]scc1C(C)C + [H]	117.4

Deprotonation enthalpy

substituent	molecule	product	deprotonation enthalpy (kcal/mol)
formyl	O=CCNS(=O)(=O)c1cccc(C(F)(F)F)c1	O=C[CH-]NS(=O)(=O)c1cccc(C(F)(F)F)c1	335.5
cyano	N#CCNS(=O)(=O)c1cccc(C(F)(F)F)c1	N#C[CH-]NS(=O)(=O)c1cccc(C(F)(F)F)c1	348.0
carboxy	O=C(O)CNS(=O)(=O)c1cccc(C(F)(F)F)c1	O=C(O)[CH-]NS(=O)(=O)c1cccc(C(F)(F)F)c1	343.5
carbamoyl	NC(=O)CNS(=O)(=O)c1cccc(C(F)(F)F)c1	NC(=O)[CH-]NS(=O)(=O)c1cccc(C(F)(F)F)c1	349.7
acetyl	CC(=O)CNS(=O)(=O)c1cccc(C(F)(F)F)c1	CC(=O)[CH-]NS(=O)(=O)c1cccc(C(F)(F)F)c1	339.4
nitro	O=[N+]([O-])CNS(=O)(=O)c1cccc(C(F)(F)F)c1	O=[N+]([O-])[CH-]NS(=O)(=O)c1cccc(C(F)(F)F)c1	333.7